**Geometry (computed, gas phase, Å, at the energy minimum)**

C#C[C@H]1CCC[C@@]1(O)CS[C@H]1CC[C@]2(C(C)(C)C)CSC[C@H]12, C19H30OS2:

52
C#C[C@H]1CCC[C@@]1(O)CS[C@H]1CC[C@]2(C(C)(C)C)CSC[C@H]12 C19H30OS2
H 1.5202 2.3701 0.2577
C -1.7846 4.4605 1.8090
C 2.4177 -0.3238 -1.1032
C 0.0982 -1.0261 -1.2165
C 0.5198 2.1055 -0.0839
C -0.4588 3.6927 1.6326
H 0.0852 4.2058 -1.4847
H -1.3522 -1.9358 0.8507
C -2.7651 0.7160 0.8812
H 2.4838 -3.9311 0.8347
H 3.1081 -2.2575 -0.3261
H -2.3206 4.0990 2.6843
C -0.9461 -1.4533 -2.2395
H 1.2870 -4.2341 2.0894
H 1.4018 -4.0672 -1.9619
C -2.3685 1.7451 0.3903
C 0.6997 -2.6740 0.7162
H -0.2179 -4.0760 -1.2684
H -0.3973 -0.5632 -0.3630
H 2.6983 -2.2279 -2.0345
H 0.1620 1.2438 0.4770
H -0.9196 -3.1383 2.0607
H 1.0365 -1.9204 2.7059
H -1.8311 -1.8741 -1.7617
C 1.1054 -0.0333 -1.8159
C 0.9385 -2.2735 -0.7758
C -2.5944 4.2109 0.5191
H -0.4504 2.7953 2.2514
S -0.1283 -2.7282 -3.2301
H 0.7406 -0.6456 1.5319
H -3.1349 -0.1844 1.3059
C 1.2311 -1.6083 1.6789
H -2.5219 5.0715 -0.1414
H 0.4205 4.2851 1.8764
C -0.4135 3.2784 0.1648
H 1.2282 -0.2730 -2.8759
O 0.0145 4.4321 -0.5523
C 0.5468 -3.4414 -1.7110
H 2.3063 -1.4657 1.5769
H -3.6462 4.0111 0.7093
H -1.6100 5.5245 1.9504
H -2.0601 3.0073 -1.2426
H -1.2541 -0.6275 -2.8796
H 3.2757 0.0851 -1.6346
H -1.2466 -3.6411 0.4095
C -0.7927 -2.8569 1.0142
H 2.4074 0.1011 -0.0992
H 1.0086 -4.8216 0.4544
C 1.4139 -3.9922 1.0333
S 0.5562 1.6870 -1.8484
C -1.9041 3.0166 -0.1634
C 2.4071 -1.8492 -1.0524

Rotational constants (GHz): 0.429, 0.152, 0.143

C#C[C@H]1CCC[C@H]1C(=O)Oc1nc(B(O)OC(=O)O)ns1, C11H11BN2O6S:

32
C#C[C@H]1CCC[C@H]1C(=O)Oc1nc(B(O)OC(=O)O)ns1 C11H11BN2O6S
H 3.2369 0.8135 -2.5553
C 3.0434 -1.2591 -3.2808
C -2.1784 1.5024 1.4828
H 2.6259 -3.3749 -2.8012
O -4.9140 2.7968 4.6143
C 1.5798 -2.7026 -0.1398
C 1.2569 0.0209 -0.9944
N -0.8708 1.0987 1.5948
C 2.6416 -0.5537 -0.9572
H -0.0026 -3.5827 1.2246
H -6.3346 2.8552 1.9936
O -4.3268 2.3127 2.4758
H 4.4924 -0.2749 -1.9843
C 0.7338 -3.1686 0.5814
C -5.1694 2.7086 3.4451
O 0.8329 0.3609 0.2573
C 2.2980 -2.3750 -2.5257
H -3.1129 2.2393 4.6181
H 3.5548 -2.4687 -0.7717
O -2.4625 1.9436 3.9617
H 1.2276 -2.3128 -2.7122
C 3.4316 -0.2036 -2.2223
S -1.6274 1.0093 -0.8219
O 0.5693 0.1604 -1.9701
O -6.3638 3.0029 2.9454
C -0.4414 0.7960 0.4099
H 3.9320 -1.6396 -3.7808
H 3.1224 -0.2317 -0.0369
B -3.0002 1.9383 2.7427
H 2.3999 -0.8252 -4.0415
C 2.5603 -2.1013 -1.0356
N -2.7348 1.5146 0.2840

Rotational constants (GHz): 0.887, 0.108, 0.104

C#C[C@H]1CCC[C@@H]1[C@@](C)(C=C)c1cccc2c(NN)ccnc12, C20H23N3:

46
C#C[C@H]1CCC[C@@H]1[C@@](C)(C=C)c1cccc2c(NN)ccnc12 C20H23N3
H -0.6496 1.6042 0.0706
H 0.1799 1.3715 3.4263
N 0.0244 0.2354 1.7452
C 1.8696 -2.8744 0.8938
H -0.9272 3.6503 -3.3219
H 1.5900 2.8285 -2.9605
C -0.6360 1.2282 -0.9466
H -2.2283 0.0692 0.9619
C 1.4320 -1.7496 1.6290
C -1.1461 -0.2422 -0.8752
C -0.6016 2.6885 -2.9307
N 3.1900 -2.2143 4.8671
C -2.4324 -0.2870 -0.0434
C 0.7656 2.7171 -2.2572
C 0.5411 0.4805 2.9249
N 2.8838 -2.2955 3.4979
C 0.4609 -0.8717 1.0750
C -1.5367 2.1593 -1.8242
H -2.9197 4.9592 0.2162
H -0.5632 -0.6125 -2.9732
C -2.5506 -1.1714 -2.7839
C -0.0859 -1.1468 -0.2249
H 2.6425 -3.5236 1.2799
H -0.5889 1.9699 -3.7533
C 0.7898 1.3880 -1.5061
H 1.8576 -0.0347 4.5479
H -3.1976 0.3506 -0.4878
H -3.4344 -1.2948 -2.1749
H -0.0594 -2.5278 -1.8440
H -2.3674 1.6042 -2.2604
H -2.8221 -1.3036 0.0154
C 1.9425 -1.4574 2.9360
H 1.0291 0.5813 -2.2037
C -2.0905 3.2549 -1.0294
H 3.8200 -1.4364 5.0089
C 0.3540 -2.2786 -0.8782
H 2.3468 -2.0343 5.4035
C -2.5284 4.1643 -0.3678
H -2.6292 -1.4440 -3.8271
C -1.4033 -0.7053 -2.2915
C 1.4966 -0.3202 3.5719
H 0.8081 3.5491 -1.5510
H 2.8538 -3.2516 3.1941
C 1.3301 -3.1348 -0.3356
H 1.6567 -3.9954 -0.9021
H 1.5335 1.3541 -0.7107

Rotational constants (GHz): 0.470, 0.171, 0.148

C#C[C@H]1CCC[C@H]1C[C@H]1SCCC[C@@H]1NC(=O)CC(C)C, C18H29NOS:

50
C#C[C@H]1CCC[C@H]1C[C@H]1SCCC[C@@H]1NC(=O)CC(C)C C18H29NOS
H 0.4688 -1.9355 -1.4640
H 2.6126 1.6677 -2.9261
C 2.6193 3.5744 -1.9084
H 0.5897 -2.7887 0.8896
H 0.2412 -4.8906 3.2529
C -0.5456 -4.1570 3.0876
C -1.8954 1.3076 -1.2139
H 3.1310 3.9749 -2.7878
H 0.8133 0.5666 -2.3378
H -2.0521 -4.1330 1.5161
H -1.2926 1.8831 -1.9194
H 3.0660 5.3098 -0.7044
H 0.9911 4.9837 -2.1144
H -2.6775 1.9745 -0.8445
C 2.8560 2.0546 -1.9345
H -3.1268 0.4867 -2.8007
H 1.0312 -2.6852 3.3842
C -1.0316 0.8507 -0.0423
H -0.0764 -0.9020 2.2663
H -0.5780 1.7128 0.4489
C 2.0498 1.3243 -0.8828
C -0.4057 -1.3832 -1.1103
H -3.2203 -0.4037 -1.2855
H 3.9088 1.8469 -1.7416
C 0.0983 -0.0942 -0.4604
C -2.0395 -1.5117 2.6123
C 1.1366 3.9070 -2.0328
S -1.3263 -1.0058 -2.6367
H 2.7609 3.8388 0.2343
C -1.2108 -2.2953 -0.1843
C -0.4861 -2.7270 1.0899
H 0.6903 3.4385 -2.9117
C 3.2197 4.2310 -0.6714
H 0.6791 -0.3524 0.4242
H -0.3530 -2.4204 4.4397
C -3.1994 -1.2635 2.8348
H -1.3891 -4.4431 3.7129
C -0.6367 -1.8338 2.3443
C -0.9652 -4.0906 1.6049
N 1.0332 0.5595 -1.3556
H -2.1632 -1.8351 0.0859
H 4.2911 4.0416 -0.6082
C -2.5460 0.1431 -1.9458
H -4.2151 -1.0362 3.0443
H -1.4587 -3.1872 -0.7628
O 2.2857 1.4237 0.3138
C -0.0562 -2.7392 3.4432
H -0.5579 -4.9054 1.0080
H 0.5904 3.5642 -1.1519
H -1.6588 0.3541 0.7020

Rotational constants (GHz): 0.434, 0.163, 0.143

C#C[C@H]1CCC[C@H]1C[C@@H]1SCCC[C@H]1NC(=O)CC(C)C, C18H29NOS:

50
C#C[C@H]1CCC[C@H]1C[C@@H]1SCCC[C@H]1NC(=O)CC(C)C C18H29NOS
H -0.7620 -1.6562 -0.5564
H 1.6979 -1.0935 -2.2700
H 2.9953 -2.6739 2.0512
H 2.4427 -1.2429 0.0662
H -1.2213 3.8113 0.2925
C 1.3714 -2.9639 0.6881
C 0.8834 1.3734 -0.9816
H 2.8866 -3.6447 -1.7085
C 0.5699 -4.0588 0.1382
C -1.1653 1.4205 1.4725
H -1.9376 0.6776 -0.2784
C -2.2027 4.1134 0.6596
H -2.2088 5.1998 0.7434
H -3.2951 1.6253 1.1687
N -1.1189 0.7341 0.3045
H -1.7366 3.7267 2.7109
C 2.0351 -2.1299 -0.4280
H 0.7479 0.4179 -3.6277
H 0.7385 -0.0455 0.6091
C 1.1237 -1.7052 -1.5709
H 2.3553 -4.3162 2.1131
H -0.8145 2.3650 -1.8628
C 0.1349 0.2585 -0.2464
H -4.0902 3.5074 3.5015
C -0.1363 -0.9643 -1.1255
C -2.5259 1.9389 1.8799
C -2.5225 3.4636 2.0003
O -0.1694 1.6198 2.1537
H 0.7117 2.7015 -2.6631
H -0.6437 -5.7623 -0.7398
C 2.5974 -3.4908 1.4474
H 1.0700 2.1742 -0.2655
H 0.8067 -2.5935 -2.1200
C 3.5923 -3.8761 0.3409
C 3.2097 -3.0105 -0.8822
H 3.4909 -4.9324 0.0983
H -3.8629 5.0358 2.6484
H 4.6207 -3.7142 0.6575
S -1.1848 -0.5107 -2.5436
C 0.1239 1.9121 -2.1897
H 4.0397 -2.4051 -1.2439
H 1.8597 0.9957 -1.2983
H -4.6678 3.6902 1.8436
H 0.7350 -2.3508 1.3288
C -3.8622 3.9522 2.5328
H -2.9477 3.8320 -0.0889
H -0.7526 1.2306 -4.0528
C -0.1750 0.8327 -3.2197
C -0.0721 -4.9643 -0.3352
H -2.7642 1.4952 2.8478

Rotational constants (GHz): 0.443, 0.152, 0.134